**Bond strengths, computed (isolated molecules, 298.15 K, ±0.4 kcal/mol)**

C=CCCC=O:

bond: radicals formed | bond dissociation enthalpy (kcal/mol)
C-H: [CH]=CCCC=O + [H] (hydrogen atom) | 111.0
C-H: C=[C]CCC=O + [H] (hydrogen atom) | 107.9
C-C: [CH]=C (vinyl radical) + [CH2]CC=O | 100.1
C-H: C=CC[CH]C=O + [H] (hydrogen atom) | 91.0
C-H: C=CCC[C]=O + [H] (hydrogen atom) | 89.2
C-H: C=C[CH]CC=O + [H] (hydrogen atom) | 85.4
C-C: [CH2]CC=C + [CH]=O (formyl radical) | 83.9
C-C: [CH2]C=C (allyl radical) + [CH2]C=O | 68.2

C=CCCCC:

C-H: [CH]=CCCCC + [H] (hydrogen atom) | 111.1
C-H: C=[C]CCCC + [H] (hydrogen atom) | 107.6
C-H: [CH2]CCCC=C + [H] (hydrogen atom) | 101.4
C-C: [CH]=C (vinyl radical) + [CH2]CCC | 100.1
C-H: C=CC[CH]CC + [H] (hydrogen atom) | 99.3
C-H: C=CCC[CH]C + [H] (hydrogen atom) | 98.6
C-C: [CH2]CCC=C + [CH3] (methyl radical) | 89.5
C-C: [CH2]CC=C + [CH2]C (ethyl radical) | 88.7
C-H: C=C[CH]CCC + [H] (hydrogen atom) | 85.3
C-C: [CH2]C=C (allyl radical) + [CH2]CC | 74.5

C=CCCCC(=O)OC:

C-H: [CH]=CCCCC(=O)OC + [H] (hydrogen atom) | 111.2
C-H: C=[C]CCCC(=O)OC + [H] (hydrogen atom) | 107.5
C-C: [CH]=C (vinyl radical) + [CH2]CCC(=O)OC | 101.0
C-O: C=CCCC[C]=O + C[O] (methoxy radical) | 100.3
C-H: C=CC[CH]CC(=O)OC + [H] (hydrogen atom) | 99.9
C-H: [CH2]OC(=O)CCCC=C + [H] (hydrogen atom) | 99.6
C-H: C=CCC[CH]C(=O)OC + [H] (hydrogen atom) | 94.5
C-C: [CH2]CCC=C + CO[C]=O | 94.4
C-O: C=CCCCC([O])=O + [CH3] (methyl radical) | 87.4
C-C: [CH2]CC=C + [CH2]C(=O)OC | 86.6
C-H: C=C[CH]CCC(=O)OC + [H] (hydrogen atom) | 86.0
C-C: [CH2]C=C (allyl radical) + [CH2]CC(=O)OC | 75.2

C=CCCCC(C)C:

C-H: [CH]=CCCCC(C)C + [H] (hydrogen atom) | 111.1
C-H: C=[C]CCCC(C)C + [H] (hydrogen atom) | 107.5
C-H: [CH2]C(C)CCCC=C + [H] (hydrogen atom) | 101.7
C-C: [CH]=C (vinyl radical) + [CH2]CCC(C)C | 100.2
C-H: C=CCC[CH]C(C)C + [H] (hydrogen atom) | 99.1
C-H: C=CC[CH]CC(C)C + [H] (hydrogen atom) | 98.6
C-H: C=CCCC[C](C)C + [H] (hydrogen atom) | 96.8
C-C: [CH2]CC=C + [CH2]C(C)C | 88.9
C-C: C=CCCC[CH]C + [CH3] (methyl radical) | 87.9
C-C: [CH2]CCC=C + C[CH]C (isopropyl radical) | 87.2
C-H: C=C[CH]CCC(C)C + [H] (hydrogen atom) | 84.9
C-C: [CH2]C=C (allyl radical) + [CH2]CC(C)C | 74.3